## Computed conformers (gas phase, atoms numbered as in the SMILES, hydrogens last, machine-learned potential, ±0.1 kcal/mol)

### CCOC[P@](CCl)[C@]1(OC(=O)n2cnnn2)[C@@H](Cl)CC[C@H]1NO

conformer: shape | energy above the lowest (kcal/mol)
1: C1-C2-O3-C4 -179°; C2-O3-C4-P5 -173°; O3-C4-P5-C6 56°; C4-P5-C6-Cl7 72°; C4-P5-C8-O9 -165°; hydrogen bond O23-H···O11 2.00 Å | 0.00
2: C1-C2-O3-C4 74°; C2-O3-C4-P5 170°; O3-C4-P5-C6 -164°; C4-P5-C6-Cl7 -37°; C4-P5-C8-O9 -155°; hydrogen bond O23-H···O3 2.20 Å | 4.16
3: C1-C2-O3-C4 178°; C2-O3-C4-P5 -171°; O3-C4-P5-C6 179°; C4-P5-C6-Cl7 -39°; C4-P5-C8-O9 69° | 4.86
4: C1-C2-O3-C4 -180°; C2-O3-C4-P5 180°; O3-C4-P5-C6 -68°; C4-P5-C6-Cl7 -55°; C4-P5-C8-O9 46° | 4.87
5: C1-C2-O3-C4 179°; C2-O3-C4-P5 -178°; O3-C4-P5-C6 172°; C4-P5-C6-Cl7 -34°; C4-P5-C8-O9 -63° | 5.49

### CCOC[P@](CO)c1cc(C#CS(N)(=O)=O)ncc1C#N

1: C1-C2-O3-C4 72°; C2-O3-C4-P5 170°; O3-C4-P5-C6 57°; C4-P5-C6-O7 -57°; P5-C6-O7-H31 39°; hydrogen bond O7-H···O3 1.91 Å | 0.00
2: C1-C2-O3-C4 -78°; C2-O3-C4-P5 171°; O3-C4-P5-C6 55°; C4-P5-C6-O7 -56°; P5-C6-O7-H31 39°; hydrogen bond O7-H···O3 1.90 Å | 0.39
3: C1-C2-O3-C4 74°; C2-O3-C4-P5 178°; O3-C4-P5-C6 46°; C4-P5-C6-O7 -66°; P5-C6-O7-H31 52°; hydrogen bond O7-H···O3 1.96 Å | 1.07
4: C1-C2-O3-C4 179°; C2-O3-C4-P5 174°; O3-C4-P5-C6 179°; C4-P5-C6-O7 78°; P5-C6-O7-H31 70° | 2.97
5: C1-C2-O3-C4 78°; C2-O3-C4-P5 -164°; O3-C4-P5-C6 -45°; C4-P5-C6-O7 -40°; P5-C6-O7-H31 70°; hydrogen bond O7-H···O3 2.21 Å | 3.34

### CCOCS(=O)(=O)/C(=C/c1cncnn1)c1cc(C)c(O)cn1

1: C1-C2-O3-C4 -175°; C2-O3-C4-S5 87°; O3-C4-S5-O6 -46°; C4-S5-C8-C9 122°; C8-C9-C10-C11 31° | 0.00
2: C1-C2-O3-C4 -179°; C2-O3-C4-S5 89°; O3-C4-S5-O6 -45°; C4-S5-C8-C9 -104°; C8-C9-C10-C11 -178° | 0.71
3: C1-C2-O3-C4 79°; C2-O3-C4-S5 103°; O3-C4-S5-O6 176°; C4-S5-C8-C9 111°; C8-C9-C10-C11 152° | 1.07
4: C1-C2-O3-C4 81°; C2-O3-C4-S5 87°; O3-C4-S5-O6 62°; C4-S5-C8-C9 110°; C8-C9-C10-C11 -27° | 1.87
5: C1-C2-O3-C4 -81°; C2-O3-C4-S5 -86°; O3-C4-S5-O6 60°; C4-S5-C8-C9 -88°; C8-C9-C10-C11 32° | 2.27